Reaction thermochemistry (computed, gas phase, 298.15 K, ±0.8 kcal/mol)

reaction: type, reaction enthalpy (kcal/mol), ΔG (kcal/mol)
CCCc1ccccc1 + NCCC=O → NCCC(=O)CCc1ccccc1 + C: reverse of the exchange of groups with methane, -10.0, -6.8
NCCC(O)CN → NCCC(=O)CN + [H][H]: reverse of the hydrogenation of the C=O bond, 15.8, 5.8
Nc1ccc(CC(=O)Cc2cc(Cl)cs2)cc1 + Cl → Nc1ccc(CC(=O)Cc2cccs2)cc1 + ClCl: reverse of the chlorination of the aromatic ring, 27.9, 27.1